Relaxed molecules: calculated positions (Å); atoms in the order of the SMILES, hydrogens last

## C#C[C@@H]1O[C@H]1C#N

Positions:
C1 -0.119 0.413 -2.616
C2 0.175 0.340 -1.451
C3 0.526 0.275 -0.056
O4 1.009 -0.978 0.437
C5 -0.274 -0.549 0.870
C6 -0.383 -0.159 2.261
N7 -0.486 0.159 3.368
H8 -0.373 0.473 -3.646
H9 1.035 1.137 0.355
H10 -1.110 -1.111 0.477

## COC(=O)[C@@H]1C[C@@H]1CCl

Positions:
C1 0.420 -2.823 -1.057
O2 -0.099 -1.985 -0.018
C3 -0.308 -0.714 -0.385
O4 -0.116 -0.302 -1.504
C5 -0.787 0.098 0.756
C6 -1.467 1.408 0.452
C7 -0.095 1.418 1.042
C8 1.062 1.873 0.216
Cl9 2.557 0.996 0.681
H10 0.539 -3.801 -0.608
H11 -0.274 -2.863 -1.892
H12 1.376 -2.439 -1.403
H13 -1.108 -0.467 1.615
H14 -2.302 1.694 1.071
H15 -1.547 1.648 -0.598
H16 -0.016 1.648 2.096
H17 0.905 1.677 -0.839
H18 1.262 2.928 0.376